**Calculated electron affinities of radicals (isolated molecules, 298.15 K, from a machine-learned potential, ±1.8 kJ/mol)**

| radical | anion | electron affinity (kJ/mol) |
| --- | --- | --- |
| [CH2]S(=O)CC=NO | [CH2-]S(=O)CC=NO | 192.6 |
| CS(=O)[CH]C=NO | CS(=O)[CH-]C=NO | 194.0 |
| CS(=O)CC=N[O] | CS(=O)CC=N[O-] | 212.4 |
| CC(=O)C=C([O])C1CO1 | CC(=O)C=C([O-])C1CO1 | 295.8 |